A relaxed molecule: calculated positions (Å); atoms in the order of the SMILES, hydrogens last

Positions:
C1 3.403 2.463 0.271
C2 2.077 1.749 0.495
C3 1.404 2.225 1.776
C4 1.187 1.982 -0.713
O5 -0.073 1.298 -0.598
C6 -0.057 -0.002 -0.938
O7 0.920 -0.587 -1.338
C8 -1.399 -0.599 -0.755
C9 -1.588 -1.907 -0.929
C10 -2.915 -2.568 -0.777
C11 -2.875 -3.728 0.184
O12 -1.898 -4.157 0.733
O13 -4.105 -4.255 0.355
H14 3.252 3.541 0.181
H15 4.078 2.292 1.109
H16 3.895 2.113 -0.635
H17 2.263 0.676 0.563
H18 0.450 1.726 1.935
H19 1.221 3.301 1.732
H20 2.039 2.029 2.639
H21 0.920 3.035 -0.793
H22 1.683 1.657 -1.626
H23 -2.200 0.067 -0.465
H24 -0.741 -2.525 -1.198
H25 -3.680 -1.868 -0.443
H26 -3.259 -2.968 -1.735
H27 -4.003 -4.990 0.972

Bonds of each atom but hydrogen, with their lengths:
C1: C2 1.523, H14 1.092, H15 1.090, H16 1.089
C2: C1 1.523, C3 1.523, C4 1.518, H17 1.091
C3: C2 1.523, H18 1.088, H19 1.092, H20 1.089
C4: C2 1.518, O5 1.438, H21 1.089, H22 1.089
O5: C4 1.438, C6 1.344
C6: O5 1.344, O7 1.207, C8 1.480
O7: C6 1.207
C8: C6 1.480, C9 1.333, H23 1.081
C9: C8 1.333, C10 1.490, H24 1.082
C10: C9 1.490, C11 1.507, H25 1.089, H26 1.094
C11: C10 1.507, O12 1.200, O13 1.349
O12: C11 1.200
O13: C11 1.349, H27 0.965

Double bonds: C6=O7, C8=C9, C11=O12

SMILES: CC(C)COC(=O)/C=C/CC(=O)O